Conformers, calculated (gas phase, atoms numbered as in the SMILES, hydrogens last, from a machine-learned potential, ±0.004 eV):

**N#CN(N)C[C@@H]1CC[C@H](F)C1**

conformer: shape | relative energy (eV)
1: C2-N3-N4-H12 41°; C2-N3-C5-C6 52°; N3-C5-C6-C7 -177° | 0.000
2: C2-N3-N4-H12 -39°; C2-N3-C5-C6 -155°; N3-C5-C6-C7 -176° | 0.010
3: C2-N3-N4-H12 66°; C2-N3-C5-C6 85°; N3-C5-C6-C7 73° | 0.026
4: C2-N3-N4-H12 94°; C2-N3-C5-C6 51°; N3-C5-C6-C7 -179° | 0.035
5: C2-N3-N4-H12 78°; C2-N3-C5-C6 -156°; N3-C5-C6-C7 -177° | 0.099

**N#CN(NB(O)OCO)c1ncno1**

1: C2-N3-N4-B5 97°; N3-N4-B5-O6 166°; N4-B5-O6-H16 165°; N4-B5-O7-C8 169°; B5-O7-C8-O9 57°; hydrogen bond O6-H···O9 2.09 Å | 0.000
2: C2-N3-N4-B5 92°; N3-N4-B5-O6 175°; N4-B5-O6-H16 -169°; N4-B5-O7-C8 -166°; B5-O7-C8-O9 -56°; hydrogen bond O6-H···O9 2.08 Å | 0.009
3: C2-N3-N4-B5 70°; N3-N4-B5-O6 -159°; N4-B5-O6-H16 -173°; N4-B5-O7-C8 25°; B5-O7-C8-O9 -81° | 0.146
4: C2-N3-N4-B5 91°; N3-N4-B5-O6 171°; N4-B5-O6-H16 178°; N4-B5-O7-C8 -177°; B5-O7-C8-O9 -169° | 0.205
5: C2-N3-N4-B5 116°; N3-N4-B5-O6 157°; N4-B5-O6-H16 172°; N4-B5-O7-C8 -12°; B5-O7-C8-O9 -154° | 0.214

**N#CN(O)[C@@]1(Cl)C[C@]2(CN)S[C@]2(C#N)S1**

1: C2-N3-O4-H16 129°; C2-N3-C5-Cl6 58°; C7-C8-C9-N10 57°; C8-C9-N10-H21 -167°; hydrogen bond O4-H···N10 1.86 Å | 0.000
2: C2-N3-O4-H16 132°; C2-N3-C5-Cl6 -170°; C7-C8-C9-N10 56°; C8-C9-N10-H21 82° | 0.297
3: C2-N3-O4-H16 -66°; C2-N3-C5-Cl6 67°; C7-C8-C9-N10 -176°; C8-C9-N10-H21 52° | 0.305
4: C2-N3-O4-H16 71°; C2-N3-C5-Cl6 -68°; C7-C8-C9-N10 -70°; C8-C9-N10-H21 61° | 0.346

**N#CN(O)c1[nH]nc2c1[C@@](Cl)(C#CC(=O)O)C[C@@H]2O[C@@H](Cl)C(=O)O**

1: C2-N3-O4-H25 108°; C2-N3-C5-N6 -17°; C13-C14-O16-H27 180°; C17-C18-O19-C20 -179°; C18-O19-C20-Cl21 167°; hydrogen bond O4-H···O15 1.91 Å | 0.000
2: C2-N3-O4-H25 -118°; C2-N3-C5-N6 -35°; C13-C14-O16-H27 180°; C17-C18-O19-C20 -179°; C18-O19-C20-Cl21 167°; hydrogen bond O4-H···O15 1.92 Å | 0.005
3: C2-N3-O4-H25 110°; C2-N3-C5-N6 133°; C13-C14-O16-H27 1°; C17-C18-O19-C20 -158°; C18-O19-C20-Cl21 95°; hydrogen bond O16-H···N1 1.93 Å; hydrogen bond O24-H···O19 2.02 Å | 0.077
4: C2-N3-O4-H25 109°; C2-N3-C5-N6 135°; C13-C14-O16-H27 0°; C17-C18-O19-C20 179°; C18-O19-C20-Cl21 144°; hydrogen bond O16-H···N1 1.93 Å | 0.142
5: C2-N3-O4-H25 -124°; C2-N3-C5-N6 13°; C13-C14-O16-H27 -180°; C17-C18-O19-C20 178°; C18-O19-C20-Cl21 169° | 0.170